Proton affinities (calculated, gas phase, 298.15 K, machine-learned potential, ±1.9 kJ/mol)

**COCC=CBr**

{"ion_formed": "C[OH+]CC=CBr", "atom": "O", "proton_affinity_kj_per_mol": 801}

**COCC=CC(=O)O**

{"ion_formed": "COCC=CC(O)=[OH+]", "atom": "O", "proton_affinity_kj_per_mol": 878}

**COCC=CC(=O)OC**

{"ion_formed": "COCC=CC(=[OH+])OC", "atom": "O", "proton_affinity_kj_per_mol": 899}

**COCC=CC(F)(F)F**

{"ion_formed": "C[OH+]CC=CC(F)(F)F", "atom": "O", "proton_affinity_kj_per_mol": 775}

**COCC=CC(N)=O**

{"ion_formed": "COCC=CC(N)=[OH+]", "atom": "O", "proton_affinity_kj_per_mol": 934}

**COCC=CC1CC1**

{"ion_formed": "C[OH+]CC=CC1CC1", "atom": "O", "proton_affinity_kj_per_mol": 837}

**COCC=CCC#N**

{"ion_formed": "COCC=CCC#[NH+]", "atom": "N", "proton_affinity_kj_per_mol": 820}
{"ion_formed": "C[OH+]CC=CCC#N", "atom": "O", "proton_affinity_kj_per_mol": 800}

**COCC=CCF**

{"ion_formed": "C[OH+]CC=CCF", "atom": "O", "proton_affinity_kj_per_mol": 814}

**COCC=CCl**

{"ion_formed": "C[OH+]CC=CCl", "atom": "O", "proton_affinity_kj_per_mol": 817}

**COCC=CF**

{"ion_formed": "C[OH+]CC=CF", "atom": "O", "proton_affinity_kj_per_mol": 813}

**COCC=CN(C)C**

{"ion_formed": "COCC=C[NH+](C)C", "atom": "N", "proton_affinity_kj_per_mol": 938}

**COCC=CO**

{"ion_formed": "C[OH+]CC=CO", "atom": "O", "proton_affinity_kj_per_mol": 841}